Bond lengths and angles (calculated, isolated molecules, atoms numbered as in the SMILES, hydrogens last)

**CS/C(=N/c1nnns1)[C@H](Cl)c1nnc(OC/C=N/O)o1**

bond	length (Å)
C1-S2	1.794
S2-C3	1.728
C3=N4	1.288
N4-C5	1.372
C5:N6	1.319
N6:N7	1.350
N7:N8	1.282
N8:S9	1.673
C3-C10	1.522
C10-Cl11	1.788
C10-C12	1.482
C12:N13	1.283
N13:N14	1.405
N14:C15	1.291
C15-O16	1.312
O16-C17	1.445
C17-C18	1.485
C18=N19	1.273
N19-O20	1.392
C15:O21	1.345
S9:C5	1.708
O21:C12	1.360

angle	value (degrees)
C1-S2-C3	99.8
S2-C3-N4	119.5
S2-C3-C10	115.7
N4-C3-C10	124.8
C3-N4-C5	123.2
N4-C5-N6	129.3
N4-C5-S9	119.9
N6-C5-S9	110.8
C5-N6-N7	111.7
N6-N7-N8	116.0
N7-N8-S9	111.1
N8-S9-C5	90.5
C3-C10-Cl11	112.9
C3-C10-C12	109.4

**CSC(=O)[C@H](C(=O)[C@@H]1CCC[C@@H](C#N)C1)C(C)C**

bond	length (Å)
C1-S2	1.797
S2-C3	1.762
C3=O4	1.207
C3-C5	1.524
C5-C6	1.531
C6=O7	1.209
C6-C8	1.518
C8-C9	1.536
C9-C10	1.525
C10-C11	1.523
C11-C12	1.535
C12-C13	1.469
C13#N14	1.157
C12-C15	1.534
C5-C16	1.532
C16-C17	1.525
C16-C18	1.525
C15-C8	1.528

angle	value (degrees)
C1-S2-C3	98.9
S2-C3-O4	123.3
S2-C3-C5	113.9
O4-C3-C5	122.9
C3-C5-C6	106.4
C3-C5-C16	111.2
C6-C5-C16	113.2
C5-C6-O7	121.7
C5-C6-C8	117.1
O7-C6-C8	121.1
C6-C8-C9	109.4
C6-C8-C15	109.9
C9-C8-C15	110.3
C8-C9-C10	111.0